Reaction energies, calculated (isolated molecules, 298.15 K, from a machine-learned potential, ±3 kJ/mol)

reaction	type	ΔH (kJ/mol)	ΔG (kJ/mol)
COCC(=N)OC(C)=O + ClCl ⇌ COCC(=N)OC(=O)CCl + Cl	chlorination of a saturated carbon	-94.7	-90.3
COCC(=N)OC(C)=O + C ⇌ CC(=N)OC(C)=O + COC	exchange of groups with methane	11.0	3.5
COCC(=N)OC(C)=O + [H][H] ⇌ COCC(N)OC(C)=O	hydrogenation of the C=N bond	-102.0	-65.7
COCC(=N)OC(C)=O + O ⇌ CC(=O)O + COCC(=N)O	hydrolysis of the C(=O)-O bond	-35.3	-40.7
COCC(=N)OC(C)=O + ClCl ⇌ COC(Cl)C(=N)OC(C)=O + Cl	chlorination of a saturated carbon	-128.4	-125.1